# Calculated bond dissociation enthalpy by substituent (gas phase, 298.15 K, from a machine-learned potential, ±2 kJ/mol)

substituent	molecule	product	bond dissociation enthalpy (kJ/mol)
4-nitrophenyl	C=CCCCCc1ccc([N+](=O)[O-])cc1	C=CC[CH]CCc1ccc([N+](=O)[O-])cc1 + [H]	413.6
mercapto	C=CCCCCS	C=CC[CH]CCS + [H]	413.8
amino	C=CCCCCN	C=CC[CH]CCN + [H]	414.8
ethyl	C=CCCCCCC	C=CC[CH]CCCC + [H]	415.4
acetamido	C=CCCCCNC(C)=O	C=CC[CH]CCNC(C)=O + [H]	415.4
carboxymethyl	C=CCCCCCC(=O)O	C=CC[CH]CCCC(=O)O + [H]	415.5
phenyl	C=CCCCCc1ccccc1	C=CC[CH]CCc1ccccc1 + [H]	415.5
hydroxymethyl	C=CCCCCCO	C=CC[CH]CCCO + [H]	415.7
bromo	C=CCCCCBr	C=CC[CH]CCBr + [H]	416.3
trifluoromethoxy	C=CCCCCOC(F)(F)F	C=CC[CH]CCOC(F)(F)F + [H]	416.7
methoxycarbonyl	C=CCCCCC(=O)OC	C=CC[CH]CCC(=O)OC + [H]	417.1
acetoxy	C=CCCCCOC(C)=O	C=CC[CH]CCOC(C)=O + [H]	417.2